Star of single atoms of C, Cl and Mg, C7Cl6Mg7, computed

Start (Å):
C (-0.09, 7.74, -0.00); Mg (-1.24, 3.40, -0.03); C (-1.91, 1.36, 0.12); Cl (-2.67, -0.73, -0.01); Mg (-3.42, -2.84, 0.02); C (-4.10, -4.94, 0.01); Cl (-2.05, -4.29, 0.13); Mg (-0.24, -2.98, 0.09); C (1.54, -1.88, 0.00); Cl (3.41, -0.54, 0.05); Mg (5.14, 0.87, -0.07); C (6.96, 2.01, -0.03); Cl (3.23, 2.34, 0.01); Mg (1.07, 2.32, -0.05); C (-3.33, 2.27, -0.08); Cl (-5.38, 2.40, 0.01); Mg (-5.06, 0.72, 0.01); C (2.02, -4.25, 0.05); Cl (3.67, -5.60, 0.08); Mg (3.44, -2.89, 0.01)

Relaxed: C7Cl6Mg7
Energy released: 3261 kJ/mol, ±2%

Tree of single atoms of H, O and S, H6S4O2

Start (Å):
H -0.09 -0.01 -0.01
H -0.01 1.26 -0.03
H -0.08 2.48 0.00
H -0.00 3.65 0.04
H -0.10 4.96 0.01
H 0.00 6.25 -0.00
S -2.71 2.61 0.02
S -1.40 2.25 0.00
S 1.30 2.18 -0.03
S 2.61 2.69 -0.04
O -1.79 4.88 0.10
O 1.88 4.92 0.03

Relaxed: 2 HS2O and 2 H2
Energy released: 908 kcal/mol, ±2%

Wheel of single atoms of Si, Si27

Start (Å):
Si (5.98, 0.00, 0.05); Si (5.35, 2.01, 0.03); Si (4.32, 3.60, -0.13); Si (2.96, 5.02, -0.03); Si (0.97, 5.64, -0.02); Si (-0.90, 5.71, -0.05); Si (-2.87, 5.07, 0.01); Si (-4.34, 3.69, -0.00); Si (-5.40, 2.00, -0.06); Si (-5.83, -0.00, -0.07); Si (-5.38, -1.90, 0.00); Si (-4.40, -3.54, 0.07); Si (-2.96, -5.14, 0.12); Si (-1.01, -5.60, -0.05); Si (0.96, -5.56, 0.03); Si (2.97, -5.06, 0.08); Si (4.32, -3.61, 0.02); Si (5.40, -2.04, -0.05); Si (-3.91, -0.05, -0.09); Si (-2.05, -0.04, 0.05); Si (0.03, 0.09, -0.01); Si (2.04, 0.00, -0.09); Si (3.95, 0.09, -0.01); Si (0.06, -3.87, -0.02); Si (0.13, -1.95, 0.08); Si (0.09, 2.11, -0.01); Si (0.00, 3.97, -0.01)

Relaxed: Si27
Energy released: 1000 kcal/mol, ±2%